**Enthalpies of isomers, calculated (gas phase, 298.15 K)**

C6H11NO (±0.18 kcal/mol)

{"isomer": "N/C=C(/CO)C1CC1", "enthalpy_above_the_lowest_of_these_kcal_per_mol": 0.0}
{"isomer": "N/C=C(\\CO)C1CC1", "enthalpy_above_the_lowest_of_these_kcal_per_mol": 0.8}

C7H11F3N2O (±0.2 kcal/mol)

{"isomer": "O/N=C/[C@@H]1CNC[C@H](C(F)(F)F)C1", "enthalpy_above_the_lowest_of_these_kcal_per_mol": 0.0}
{"isomer": "O/N=C/[C@@H]1CNC[C@@H](C(F)(F)F)C1", "enthalpy_above_the_lowest_of_these_kcal_per_mol": 0.3}
{"isomer": "O/N=C\\[C@@H]1CNC[C@H](C(F)(F)F)C1", "enthalpy_above_the_lowest_of_these_kcal_per_mol": 0.4}
{"isomer": "O/N=C\\[C@@H]1CNC[C@@H](C(F)(F)F)C1", "enthalpy_above_the_lowest_of_these_kcal_per_mol": 1.8}

C13H17N (±0.2 kcal/mol)

{"isomer": "C(=N\\C1CCCCC1)/c1ccccc1", "enthalpy_above_the_lowest_of_these_kcal_per_mol": 0.0}
{"isomer": "C(=N/C1CCCCC1)/c1ccccc1", "enthalpy_above_the_lowest_of_these_kcal_per_mol": 6.0}

C6H9ClO (±0.4 kcal/mol)

{"isomer": "C=C(C)CC(=O)CCl", "enthalpy_above_the_lowest_of_these_kcal_per_mol": 0.0}
{"isomer": "C=CCCC(=O)CCl", "enthalpy_above_the_lowest_of_these_kcal_per_mol": 2.7}
{"isomer": "O=C(CCl)CC1CC1", "enthalpy_above_the_lowest_of_these_kcal_per_mol": 9.3}

C8H12O5 (±0.2 kcal/mol)

{"isomer": "CC(=O)OC[C@@H](OC(C)=O)[C@@H]1CO1", "enthalpy_above_the_lowest_of_these_kcal_per_mol": 0.0}
{"isomer": "CC(=O)OC[C@@H](OC(C)=O)[C@H]1CO1", "enthalpy_above_the_lowest_of_these_kcal_per_mol": 0.3}

C7H8F4O2 (±0.6 kcal/mol)

{"isomer": "C=C[C@@H](CF)OC(=O)CC(F)(F)F", "enthalpy_above_the_lowest_of_these_kcal_per_mol": 0.0}
{"isomer": "C=C[C@@H](F)OC/C=C/OC(F)(F)F", "enthalpy_above_the_lowest_of_these_kcal_per_mol": 27.0}
{"isomer": "C=C[C@@H](OC/C=C/F)OC(F)(F)F", "enthalpy_above_the_lowest_of_these_kcal_per_mol": 30.2}
{"isomer": "C=C(CF)CO/C=C\\OC(F)(F)F", "enthalpy_above_the_lowest_of_these_kcal_per_mol": 35.4}

C17H29ClN2O2S (±0.3 kcal/mol)

{"isomer": "O[C@@H]1C[C@@H](N[C@H]2CCC[C@@H]3SCC[C@H]4CCO[C@@]423)[C@@H](Cl)CCN1", "enthalpy_above_the_lowest_of_these_kcal_per_mol": 0.0}
{"isomer": "O[C@@H]1C[C@@H](N[C@@H]2CCC[C@@H]3SCC[C@@H]4CCO[C@@]432)[C@@H](Cl)CCN1", "enthalpy_above_the_lowest_of_these_kcal_per_mol": 5.9}
{"isomer": "O[C@@H]1C[C@@H](N[C@H]2CCC[C@@H]3SCC[C@@H]4CCO[C@]423)[C@@H](Cl)CCN1", "enthalpy_above_the_lowest_of_these_kcal_per_mol": 6.5}
{"isomer": "O[C@@H]1C[C@@H](N[C@@H]2CCC[C@@H]3SCC[C@H]4CCO[C@@]432)[C@H](Cl)CCN1", "enthalpy_above_the_lowest_of_these_kcal_per_mol": 21.3}

C13H16S (±0.6 kcal/mol)

{"isomer": "CSC1=CCC[C@@H]1Cc1ccccc1", "enthalpy_above_the_lowest_of_these_kcal_per_mol": 0.0}
{"isomer": "CS[C@@H]1CCC=C1Cc1ccccc1", "enthalpy_above_the_lowest_of_these_kcal_per_mol": 0.7}
{"isomer": "C=C(C)[C@@H]1CCC=C[C@H]1c1cccs1", "enthalpy_above_the_lowest_of_these_kcal_per_mol": 15.0}
{"isomer": "C=CC[C@@H]1C=CCC[C@H]1c1cccs1", "enthalpy_above_the_lowest_of_these_kcal_per_mol": 16.9}
{"isomer": "C1=C(C2CCC2)[C@@H](c2cccs2)CC1", "enthalpy_above_the_lowest_of_these_kcal_per_mol": 23.1}